Computed bonds broken and formed (gas phase, 298.15 K, bond dissociation enthalpies in kJ/mol, from a machine-learned potential, ±2 kJ/mol)

C=CC=CC=CC(C)(C)C + OO -> CC(C)(C)C=CC=CO + C=CO; broken C-C in C=CC=CC=CC(C)(C)C 491.7, O-O in OO 209.5; formed C-O in CC(C)(C)C=CC=CO 458.6, C-O in C=CO 458.8; ΔH 701.2 - 917.4 = -216.2 kJ/mol

CC(=O)c1cc(C(C)C)ccn1 + [H][H] -> CC(=O)c1ccccn1 + CCC; broken C-C in CC(=O)c1cc(C(C)C)ccn1 424.1, H-H in [H][H] 435.4; formed C-H in CC(=O)c1ccccn1 468.9, C-H in CCC 411.8; ΔH 859.5 - 880.7 = -21.2 kJ/mol